**Geometry and vibrations, computed (isolated molecules, Å, at the energy minimum)**

C=CC(=N)CC(=C)C, C7H11N:

19
C7H11N
H -1.472 1.757 2.342
C 0.276 0.401 -0.390
C 0.283 2.633 1.579
C 0.284 -0.964 -1.016
H 0.842 -3.017 -0.706
H 0.438 -2.137 0.774
H -0.262 -2.171 -2.656
C -0.677 1.704 1.609
H 1.254 0.603 0.052
H 0.285 3.448 2.287
H 0.107 1.170 -1.147
C 0.915 -2.055 -0.204
H 1.969 -1.835 -0.027
H 1.084 2.612 0.854
H -1.780 -0.943 0.128
N -1.796 -0.204 0.833
H -0.707 -0.381 -2.783
C -0.785 0.564 0.686
C -0.259 -1.184 -2.215

Vibrational wavenumbers, cm⁻¹: 52, 78, 141, 165, 192, 237, 378, 412, 423, 459, 536, 571, 680, 710, 849, 859, 915, 926, 947, 968, 986, 1024, 1032, 1056, 1074, 1158, 1214, 1287, 1307, 1338, 1416, 1418, 1451, 1460, 1475, 1491, 1504, 1644, 1687, 1709, 3031, 3037, 3082, 3092, 3130, 3143, 3159, 3184, 3233, 3248, 3425
Zero-point energy: 431 kJ/mol
Entropy at 298.15 K (vibrations below 60 cm^-1 counted as 60): 389.5 J/(mol K)
Rotational constants (GHz): 3.794, 1.180, 1.116

C=C[C@H](OC/C=C/c1ccc(N)cc1)C(C)=O, C14H17NO2:

34
C14H17NO2
H 2.702 4.602 -1.461
H -1.506 -2.348 2.110
H 0.380 -1.596 0.953
H -6.342 -1.705 -0.116
C 4.376 0.800 1.010
H 4.592 0.361 0.046
C 2.059 3.069 -0.143
H 1.169 1.310 0.628
C 1.994 -0.523 -0.876
C -3.862 -1.403 -0.779
H 5.126 0.726 1.783
C -2.165 -2.081 1.293
H -4.523 -1.143 -1.596
H 3.004 1.868 2.197
H 2.460 -1.009 -1.732
C -4.394 -1.989 0.375
C 2.679 3.517 -1.434
H 3.681 3.102 -1.531
C 0.511 -0.687 -0.913
H 0.010 -0.316 -1.800
C 3.217 1.414 1.237
H -3.915 -2.790 2.309
C -0.179 -1.256 0.085
C 2.138 1.581 0.197
O 1.540 3.828 0.644
C -1.622 -1.492 0.148
H -6.109 -2.365 1.392
C -3.524 -2.329 1.411
N -5.753 -2.287 0.454
O 2.389 0.847 -0.980
C -2.504 -1.160 -0.887
H 2.402 -0.968 0.036
H -2.128 -0.708 -1.794
H 2.096 3.128 -2.267

Vibrational wavenumbers, cm⁻¹: 17, 23, 28, 45, 64, 94, 113, 139, 153, 178, 197, 230, 262, 289, 322, 324, 347, 370, 413, 422, 445, 479, 514, 547, 555, 582, 613, 619, 652, 672, 730, 797, 820, 827, 843, 858, 865, 919, 949, 952, 968, 971, 995, 999, 1025, 1031, 1034, 1053, 1071, 1089, 1124, 1146, 1164, 1199, 1236, 1262, 1272, 1293, 1311, 1312, 1320, 1328, 1357, 1363, 1368, 1394, 1404, 1438, 1467, 1472, 1476, 1503, 1559, 1627, 1656, 1673, 1684, 1703, 1774, 3026, 3031, 3054, 3094, 3127, 3127, 3153, 3158, 3168, 3168, 3172, 3177, 3184, 3193, 3248, 3570, 3674
Zero-point energy: 740 kJ/mol
Entropy at 298.15 K (vibrations below 60 cm^-1 counted as 60): 565.0 J/(mol K)
Rotational constants (GHz): 0.985, 0.169, 0.162

C=C[C@H](OC/C=C\c1ccc(N)cc1)C(C)=O, C14H17NO2:

34
C14H17NO2
H -1.656 -1.262 4.973
C 1.980 -0.019 0.738
H -2.891 -0.576 -1.116
H 3.012 0.237 0.547
C 0.699 -1.541 -2.851
C -0.107 1.014 -2.144
H -2.357 -0.874 3.372
C -2.054 0.062 -0.850
H -0.224 1.724 0.277
H -1.496 2.719 1.003
C -0.056 0.041 2.166
H 1.908 0.916 2.620
C -0.236 -0.636 3.522
H 1.003 -2.541 -3.133
C -0.444 -1.352 -2.091
C 1.035 0.836 -2.911
O -0.857 1.217 2.179
H 3.014 -1.527 -4.000
N 2.578 -0.624 -4.080
H -3.139 0.816 0.761
C -2.196 0.847 0.227
H -0.430 2.018 -1.906
H -1.019 -2.215 -1.779
C 1.377 0.348 1.867
C -1.141 1.698 0.865
H -0.445 -0.663 1.416
H 1.596 1.697 -3.249
C -1.615 -0.594 4.119
H -1.845 0.426 4.423
C 1.462 -0.446 -3.265
H 1.458 -0.588 -0.022
C -0.860 -0.076 -1.699
O 0.692 -1.201 4.056
H 3.254 0.119 -4.033

Vibrational wavenumbers, cm⁻¹: 18, 36, 43, 54, 86, 94, 111, 151, 159, 187, 226, 234, 287, 291, 322, 341, 366, 397, 418, 427, 434, 444, 501, 513, 568, 607, 617, 633, 667, 685, 722, 767, 781, 829, 833, 851, 855, 946, 958, 959, 974, 977, 985, 1001, 1007, 1012, 1032, 1059, 1080, 1093, 1110, 1145, 1177, 1198, 1215, 1228, 1256, 1304, 1311, 1315, 1329, 1334, 1355, 1359, 1380, 1397, 1442, 1464, 1467, 1470, 1477, 1507, 1558, 1623, 1656, 1674, 1690, 1692, 1776, 2976, 3050, 3063, 3114, 3124, 3135, 3136, 3162, 3165, 3169, 3173, 3173, 3185, 3194, 3230, 3570, 3674
Zero-point energy: 741 kJ/mol
Entropy at 298.15 K (vibrations below 60 cm^-1 counted as 60): 556.2 J/(mol K)
Rotational constants (GHz): 0.836, 0.265, 0.236

COC(=O)c1c(F)nc(Cl)c(F)c1/C=N\O, C8H5ClF2N2O3:

21
C8H5ClF2N2O3
C 0.412 -0.055 0.509
O -0.885 0.071 -2.096
F 1.355 1.472 2.015
C -0.420 -1.850 -1.097
H -1.480 0.339 -2.800
H -2.857 2.135 -0.154
C -2.186 2.518 0.610
H -2.614 2.332 1.591
Cl 4.454 -1.915 0.505
O -0.905 1.882 0.501
C 1.505 0.412 1.233
C 2.894 -1.205 0.512
F 2.116 -2.865 -0.969
O -1.940 -0.089 0.811
N 2.701 -0.125 1.246
H -1.995 3.575 0.466
N -1.140 -1.295 -1.993
C 0.614 -1.203 -0.262
C 1.879 -1.774 -0.244
H -0.562 -2.918 -1.006
C -0.944 0.559 0.623

Vibrational wavenumbers, cm⁻¹: 50, 53, 76, 100, 107, 139, 159, 175, 195, 212, 237, 256, 292, 317, 337, 371, 414, 448, 464, 503, 514, 573, 594, 669, 686, 755, 790, 798, 833, 845, 890, 933, 980, 1056, 1078, 1184, 1202, 1233, 1270, 1319, 1339, 1364, 1391, 1453, 1466, 1488, 1496, 1506, 1620, 1632, 1698, 1790, 3068, 3152, 3188, 3206, 3836
Zero-point energy: 346 kJ/mol
Entropy at 298.15 K (vibrations below 60 cm^-1 counted as 60): 513.4 J/(mol K)
Rotational constants (GHz): 0.789, 0.352, 0.262

CCc1csc(C(N)=O)n1, C6H8N2OS:

18
C6H8N2OS
O 2.567 1.083 -2.774
C 1.291 0.550 1.462
H 1.576 0.570 2.500
S 2.415 0.897 0.223
C 1.167 0.641 -0.923
H -0.501 0.342 -2.743
C -1.613 -1.536 1.429
C 1.453 0.795 -2.377
H -2.528 -1.772 1.970
N 0.002 0.320 -0.429
H -1.798 -1.670 0.365
N 0.376 0.589 -3.162
C -1.167 -0.104 1.715
H -0.967 0.026 2.778
C 0.058 0.266 0.942
H 0.480 0.660 -4.156
H -1.967 0.589 1.450
H -0.844 -2.246 1.731

Vibrational wavenumbers, cm⁻¹: 51, 69, 119, 148, 196, 220, 252, 315, 357, 376, 470, 505, 565, 614, 638, 698, 748, 763, 780, 799, 876, 944, 1017, 1082, 1094, 1098, 1140, 1179, 1278, 1355, 1364, 1394, 1413, 1487, 1496, 1504, 1516, 1563, 1610, 1762, 3044, 3049, 3093, 3123, 3131, 3251, 3600, 3746
Zero-point energy: 364 kJ/mol
Entropy at 298.15 K (vibrations below 60 cm^-1 counted as 60): 417.8 J/(mol K)
Rotational constants (GHz): 2.031, 0.799, 0.598

CC(C)c1ccc(Cl)cn1, C8H10ClN:

20
C8H10ClN
H -0.319 1.563 -1.972
C 2.367 -0.658 1.451
H -0.270 -0.068 -2.645
C 1.542 -1.742 1.200
Cl 3.849 -0.858 2.314
C -2.080 1.061 0.089
H -1.750 -0.862 -0.804
H -3.002 1.264 -0.455
C -0.876 0.632 -2.072
C 0.368 -1.512 0.498
C 1.993 0.602 0.999
N 0.865 0.819 0.328
H 1.815 -2.729 1.543
H -1.544 1.999 0.227
H -1.791 0.832 -2.630
C 0.057 -0.220 0.076
H 2.629 1.457 1.189
C -1.207 0.079 -0.688
H -2.340 0.670 1.073
H -0.305 -2.328 0.278

Vibrational wavenumbers, cm⁻¹: 41, 79, 171, 205, 232, 261, 274, 323, 376, 404, 420, 510, 543, 636, 662, 780, 800, 852, 916, 935, 946, 978, 981, 1033, 1085, 1138, 1140, 1145, 1181, 1244, 1253, 1316, 1348, 1375, 1398, 1416, 1418, 1492, 1499, 1503, 1508, 1524, 1608, 1628, 3037, 3038, 3042, 3113, 3115, 3123, 3127, 3184, 3192, 3213
Zero-point energy: 429 kJ/mol
Entropy at 298.15 K (vibrations below 60 cm^-1 counted as 60): 406.4 J/(mol K)
Rotational constants (GHz): 3.330, 0.551, 0.525